# Reaction enthalpies from bond strengths, computed (isolated molecules, 298.15 K, bond dissociation enthalpies in kcal/mol, ±0.6 kcal/mol)

C[SiH2]c1ccc(C(F)(F)F)cc1 + F → C[SiH2]c1ccc(F)cc1 + FC(F)F; broken C-C in C[SiH2]c1ccc(C(F)(F)F)cc1 110.2, F-H in F 136.3; formed C-F in C[SiH2]c1ccc(F)cc1 126.6, C-H in FC(F)F 106.6; ΔH 246.5 - 233.2 = 13.3 kcal/mol